# Reaction enthalpies from bond strengths, computed (isolated molecules, 298.15 K, bond dissociation enthalpies in kcal/mol, machine-learned potential, ±0.5 kcal/mol)

C=CCOC(=O)NCN(C)C + chloromethane (CCl) → methane (C) + C=CCOC(=O)NCN(C)CCl; broken H-C in C=CCOC(=O)NCN(C)C 92.1, C-Cl in chloromethane (CCl) 83.6; formed H-C in methane (C) 104.7, C-Cl in C=CCOC(=O)NCN(C)CCl 80.1; ΔH 175.7 - 184.8 = -9.1 kcal/mol

C=CCOC(=O)NCSC + hydrogen fluoride (F) → CSCNC(=O)OCF + ethylene (C=C); broken C-C in C=CCOC(=O)NCSC 99.3, F-H in hydrogen fluoride (F) 136.3; formed C-F in CSCNC(=O)OCF 115.6, C-H in ethylene (C=C) 110.5; ΔH 235.6 - 226.1 = 9.5 kcal/mol